## Conformers, calculated (isolated molecules, atoms numbered as in the SMILES, hydrogens last, ±0.4 kJ/mol)

### Nc1ccc(-c2ncccc2OC(F)(F)F)cc1

conformer: shape, energy above the lowest (kJ/mol)
1: H19-N1-C2-C3 -157°; C4-C5-C6-N7 -30°; C10-C11-O12-C13 84°; C11-O12-C13-F14 175°, 0.00
2: H19-N1-C2-C3 26°; C4-C5-C6-N7 -32°; C10-C11-O12-C13 84°; C11-O12-C13-F14 -67°, 0.08
3: H19-N1-C2-C3 157°; C4-C5-C6-N7 145°; C10-C11-O12-C13 14°; C11-O12-C13-F14 53°, 5.04

### CC(C)(C)C[C@H](CCC(F)(F)F)C(C)(C)C

1: C1-C2-C5-C6 174°; C2-C5-C6-C7 -91°; C5-C6-C7-C8 138°; C6-C7-C8-C9 -177°; C7-C8-C9-F10 -61°, 0.00
2: C1-C2-C5-C6 55°; C2-C5-C6-C7 -95°; C5-C6-C7-C8 -69°; C6-C7-C8-C9 164°; C7-C8-C9-F10 177°, 4.43
3: C1-C2-C5-C6 -60°; C2-C5-C6-C7 -117°; C5-C6-C7-C8 67°; C6-C7-C8-C9 176°; C7-C8-C9-F10 179°, 5.18

### CN(C)c1c(C(F)(F)F)cccc1S(C)(=O)=O

1: C1-N2-C4-C5 51°; C4-C5-C6-F7 -79°; C12-C13-S14-C15 -117°, 0.00
2: C1-N2-C4-C5 -96°; C4-C5-C6-F7 -179°; C12-C13-S14-C15 -92°, 9.16
3: C1-N2-C4-C5 -59°; C4-C5-C6-F7 -163°; C12-C13-S14-C15 -1°, 18.01
4: C1-N2-C4-C5 -89°; C4-C5-C6-F7 -178°; C12-C13-S14-C15 25°, 18.49

### COCCOC(=O)CBr

1: C1-O2-C3-C4 -76°; O2-C3-C4-O5 -61°; C3-C4-O5-C6 101°; C4-O5-C6-O7 4°; O5-C6-C8-Br9 -80°, 0.00
2: C1-O2-C3-C4 -177°; O2-C3-C4-O5 -174°; C3-C4-O5-C6 -83°; C4-O5-C6-O7 -3°; O5-C6-C8-Br9 -80°, 0.87
3: C1-O2-C3-C4 178°; O2-C3-C4-O5 -66°; C3-C4-O5-C6 -80°; C4-O5-C6-O7 -1°; O5-C6-C8-Br9 -179°, 1.57
4: C1-O2-C3-C4 77°; O2-C3-C4-O5 60°; C3-C4-O5-C6 -96°; C4-O5-C6-O7 -9°; O5-C6-C8-Br9 170°, 1.72
5: C1-O2-C3-C4 -180°; O2-C3-C4-O5 -179°; C3-C4-O5-C6 -177°; C4-O5-C6-O7 -3°; O5-C6-C8-Br9 -75°, 2.04

### C=C[C@H]([P@@](C)c1ccnnc1OC(F)(F)F)C(C)(C)C

1: C1-C2-C3-P4 -98°; C2-C3-P4-C5 -30°; C3-P4-C6-C7 -110°; N10-C11-O12-C13 0°; C11-O12-C13-F14 -62°, 0.00
2: C1-C2-C3-P4 -117°; C2-C3-P4-C5 46°; C3-P4-C6-C7 131°; N10-C11-O12-C13 -5°; C11-O12-C13-F14 -178°, 9.68

### C#C[C@H](C=O)/C=C/[S@](C)=O

1: C2-C3-C4-O5 133°; C2-C3-C6-C7 7°; C6-C7-S8-C9 117°, 0.00
2: C2-C3-C4-O5 -136°; C2-C3-C6-C7 -2°; C6-C7-S8-C9 120°, 3.25
3: C2-C3-C4-O5 131°; C2-C3-C6-C7 -134°; C6-C7-S8-C9 118°, 4.91
4: C2-C3-C4-O5 -135°; C2-C3-C6-C7 -3°; C6-C7-S8-C9 -118°, 7.96